**Enthalpies of isomers of C9H12O4, calculated (gas phase, 298.15 K, ±0.01 eV)**

isomer	ΔH relative to the lowest isomer listed (eV)
C=C(C)[C@@H]1COC(=O)[C@@H]1C(=O)OC	0.042
C=C(C)[C@@H]1COC(=O)[C@H]1C(=O)OC	0.000